Proton affinities (computed, gas phase, 298.15 K, from a machine-learned potential, ±0.5 kcal/mol)

CC(C)COCC(C)C

ion formed         atom  proton affinity (kcal/mol)
CC(C)C[OH+]CC(C)C  O     202.0

CS(=O)C1C2CC21

ion formed          atom  proton affinity (kcal/mol)
CS(=[OH+])C1C2CC21  O     217.9

NCC1CC(N)OC1=O

ion formed             atom  proton affinity (kcal/mol)
NC1CC(C[NH3+])C(=O)O1  N     224.5
NCC1CC(N)OC1=[OH+]     O     221.4
NCC1CC([NH3+])OC1=O    N     221.4

COc1cc(C)on1

ion formed        atom  proton affinity (kcal/mol)
COc1cc(C)o[nH+]1  N     213.4
C[OH+]c1cc(C)on1  O     176.0

CN=CCCOC

ion formed    atom  proton affinity (kcal/mol)
C[NH+]=CCCOC  N     231.7

C=CCSCNC(C)=O

ion formed         atom  proton affinity (kcal/mol)
C=CCSCNC(C)=[OH+]  O     214.9
C=CC[SH+]CNC(C)=O  S     204.9